## Bond strengths (calculated, isolated molecules, 298.15 K, some bonds left out, ±2 kJ/mol)

### COC(=O)C(=O)C(=O)C(C)C

| bond | radicals formed | bond dissociation enthalpy (kJ/mol) |
| --- | --- | --- |
| C-H | [CH2]C(C)C(=O)C(=O)C(=O)OC + [H] | 424.5 |
| C-H | [CH2]OC(=O)C(=O)C(=O)C(C)C + [H] | 419.4 |
| C-O | C[O] + CC(C)C(=O)C(=O)[C]=O | 372.1 |
| C-H | COC(=O)C(=O)C(=O)[C](C)C + [H] | 362.8 |
| C-C | C[CH]C(=O)C(=O)C(=O)OC + [CH3] | 328.2 |
| C-C | CO[C]=O + CC(C)C(=O)[C]=O | 319.6 |
| C-C | COC(=O)C(=O)[C]=O + C[CH]C | 317.1 |
| C-C | COC(=O)[C]=O + CC(C)[C]=O | 298.4 |

### c1n[nH]c2c1CCCN2

| bond | radicals formed | bond dissociation enthalpy (kJ/mol) |
| --- | --- | --- |
| C-H | [c]1n[nH]c2c1CCCN2 + [H] | 486.1 |
| C-H | [CH]1CNc2[nH]ncc2C1 + [H] | 419.4 |
| C-H | [CH]1CCc2cn[nH]c2N1 + [H] | 386.3 |
| C-H | [CH]1CCNc2[nH]ncc21 + [H] | 369.7 |
| N-H | C1=N[N]C2=C1CCCN2 + [H] | 367.6 |
| N-H | c1n[nH]c2c1CCC[N]2 + [H] | 333.1 |

### NC(C(=O)O)C(=O)NCBr

| bond | radicals formed | bond dissociation enthalpy (kJ/mol) |
| --- | --- | --- |
| N-H | NC(C(=O)O)C(=O)[N]CBr + [H] | 477.3 |
| C-O | NC([C]=O)C(=O)NCBr + [OH] | 476.0 |
| C-N | NC([C]=O)C(=O)O + [NH]CBr | 430.1 |
| N-H | [NH]C(C(=O)O)C(=O)NCBr + [H] | 426.1 |
| C-N | [NH]C(=O)C(N)C(=O)O + [CH2]Br | 410.8 |
| C-H | NC(C(=O)O)C(=O)N[CH]Br + [H] | 401.8 |
| C-N | [NH2] + O=C(O)[CH]C(=O)NCBr | 344.6 |
| C-C | N[CH]C(=O)NCBr + O=[C]O | 339.3 |
| C-H | N[C](C(=O)O)C(=O)NCBr + [H] | 308.1 |
| C-C | N[CH]C(=O)O + O=[C]NCBr | 305.3 |
| C-Br | [CH2]NC(=O)C(N)C(=O)O + [Br] | 264.1 |

### CC(=O)OC(C=O)C=Cc1ccc(C#N)cc1

| bond | radicals formed | bond dissociation enthalpy (kJ/mol) |
| --- | --- | --- |
| C-C | CC(=O)OC(C=O)C=Cc1cc[c]cc1 + [C]#N | 558.8 |
| C-C | [CH]=CC(C=O)OC(C)=O + N#Cc1cc[c]cc1 | 491.0 |
| C-H | CC(=O)OC(C=O)C=Cc1c[c]c(C#N)cc1 + [H] | 479.5 |
| C-H | CC(=O)OC(C=O)C=Cc1[c]cc(C#N)cc1 + [H] | 472.1 |
| C-H | CC(=O)OC([C]=Cc1ccc(C#N)cc1)C=O + [H] | 461.4 |
| C-H | CC(=O)OC(C=O)C=[C]c1ccc(C#N)cc1 + [H] | 433.0 |
| C-O | C[C]=O + N#Cc1ccc(C=CC([O])C=O)cc1 | 417.0 |
| C-H | [CH2]C(=O)OC(C=O)C=Cc1ccc(C#N)cc1 + [H] | 413.1 |
| C-C | [CH3] + N#Cc1ccc(C=CC(C=O)O[C]=O)cc1 | 401.2 |
| C-H | CC(=O)OC([C]=O)C=Cc1ccc(C#N)cc1 + [H] | 378.9 |
| C-C | CC(=O)O[CH]C=O + [CH]=Cc1ccc(C#N)cc1 | 375.6 |
| C-H | CC(=O)O[C](C=O)C=Cc1ccc(C#N)cc1 + [H] | 314.6 |
| C-O | CC([O])=O + N#Cc1ccc(C=C[CH]C=O)cc1 | 264.4 |
| C-C | CC(=O)O[CH]C=Cc1ccc(C#N)cc1 + [CH]=O | 251.8 |